**Calculated conformers (isolated molecules, atoms numbered as in the SMILES, hydrogens last, ±0.4 kJ/mol)**

**O=C(O)/C=C/C=C/B(O)O**

conformer  shape                                                                                      energy above the lowest (kJ/mol)
1          O1-C2-O3-H11 0°; O1-C2-C4-C5 0°; C4-C5-C6-C7 179°; C6-C7-B8-O9 178°; C7-B8-O9-H16 0°       0.00
2          O1-C2-O3-H11 0°; O1-C2-C4-C5 -180°; C4-C5-C6-C7 -179°; C6-C7-B8-O9 1°; C7-B8-O9-H16 -180°  1.55
3          O1-C2-O3-H11 0°; O1-C2-C4-C5 1°; C4-C5-C6-C7 -179°; C6-C7-B8-O9 -176°; C7-B8-O9-H16 -180°  2.87

**O=C(O)/C=C/C=C\B(O)O**

conformer  shape                                                                                       energy above the lowest (kJ/mol)
1          O1-C2-O3-H11 0°; O1-C2-C4-C5 0°; C4-C5-C6-C7 -180°; C6-C7-B8-O9 -1°; C7-B8-O9-H16 180°      0.00
2          O1-C2-O3-H11 0°; O1-C2-C4-C5 -2°; C4-C5-C6-C7 -176°; C6-C7-B8-O9 -145°; C7-B8-O9-H16 -178°  3.17
3          O1-C2-O3-H11 0°; O1-C2-C4-C5 179°; C4-C5-C6-C7 180°; C6-C7-B8-O9 -179°; C7-B8-O9-H16 -180°  10.14
4          O1-C2-O3-H11 0°; O1-C2-C4-C5 180°; C4-C5-C6-C7 -177°; C6-C7-B8-O9 -134°; C7-B8-O9-H16 4°    12.73

**C#CC/C([SiH3])=N\O**

conformer  shape                                 energy above the lowest (kJ/mol)
1          C2-C3-C4-Si5 0°; C4-N6-O7-H14 180°    0.00
2          C2-C3-C4-Si5 -72°; C4-N6-O7-H14 180°  7.55
3          C2-C3-C4-Si5 88°; C4-N6-O7-H14 -179°  7.62

**CC(=O)/C=C/[C@@H](C=O)[C@@H]1CO1**

conformer  shape                                                                     energy above the lowest (kJ/mol)
1          C1-C2-C4-C5 0°; C4-C5-C6-C7 133°; C5-C6-C7-O8 30°; C5-C6-C9-C10 -81°      0.00
2          C1-C2-C4-C5 1°; C4-C5-C6-C7 100°; C5-C6-C7-O8 131°; C5-C6-C9-C10 35°      0.82
3          C1-C2-C4-C5 177°; C4-C5-C6-C7 -135°; C5-C6-C7-O8 131°; C5-C6-C9-C10 143°  1.35
4          C1-C2-C4-C5 0°; C4-C5-C6-C7 109°; C5-C6-C7-O8 115°; C5-C6-C9-C10 145°     2.14
5          C1-C2-C4-C5 -1°; C4-C5-C6-C7 -125°; C5-C6-C7-O8 -6°; C5-C6-C9-C10 -93°    3.77

**CC(=O)/C=C\[C@@H](C=O)[C@@H]1CO1**

conformer  shape                                                                    energy above the lowest (kJ/mol)
1          C1-C2-C4-C5 162°; C4-C5-C6-C7 85°; C5-C6-C7-O8 117°; C5-C6-C9-C10 143°   0.00
2          C1-C2-C4-C5 -167°; C4-C5-C6-C7 156°; C5-C6-C7-O8 23°; C5-C6-C9-C10 -79°  0.01
3          C1-C2-C4-C5 -167°; C4-C5-C6-C7 146°; C5-C6-C7-O8 -7°; C5-C6-C9-C10 29°   2.15
4          C1-C2-C4-C5 160°; C4-C5-C6-C7 85°; C5-C6-C7-O8 120°; C5-C6-C9-C10 141°   3.84

**CC(=O)/C=C\[C@@H](C=O)[C@H]1CO1**

conformer  shape                                                                     energy above the lowest (kJ/mol)
1          C1-C2-C4-C5 -166°; C4-C5-C6-C7 143°; C5-C6-C7-O8 1°; C5-C6-C9-C10 102°    0.00
2          C1-C2-C4-C5 166°; C4-C5-C6-C7 78°; C5-C6-C7-O8 124°; C5-C6-C9-C10 -40°    3.92
3          C1-C2-C4-C5 164°; C4-C5-C6-C7 86°; C5-C6-C7-O8 105°; C5-C6-C9-C10 89°     4.16
4          C1-C2-C4-C5 167°; C4-C5-C6-C7 -49°; C5-C6-C7-O8 -39°; C5-C6-C9-C10 93°    6.43
5          C1-C2-C4-C5 -168°; C4-C5-C6-C7 155°; C5-C6-C7-O8 -6°; C5-C6-C9-C10 -159°  6.74